Calculated conformers (isolated molecules, atoms numbered as in the SMILES, hydrogens last, machine-learned potential, ±0.4 kJ/mol)

**O=Cc1ccnc(C=O)c1**

conformer: shape, ΔE (kJ/mol)
1: O1-C2-C3-C4 0°; N6-C7-C8-O9 179°, 0.00
2: O1-C2-C3-C4 -180°; N6-C7-C8-O9 180°, 3.14
3: O1-C2-C3-C4 180°; N6-C7-C8-O9 -1°, 18.51

**O=C(CCF)/N=C\CCO**

1: O1-C2-C3-C4 -37°; C2-C3-C4-F5 -69°; O1-C2-N6-C7 79°; N6-C7-C8-C9 105°; C7-C8-C9-O10 -60°, 0.00
2: O1-C2-C3-C4 -42°; C2-C3-C4-F5 -65°; O1-C2-N6-C7 64°; N6-C7-C8-C9 -104°; C7-C8-C9-O10 51°; hydrogen bond O10-H···O1 1.96 Å, 1.31
3: O1-C2-C3-C4 -160°; C2-C3-C4-F5 -74°; O1-C2-N6-C7 -71°; N6-C7-C8-C9 -96°; C7-C8-C9-O10 69°, 9.13
4: O1-C2-C3-C4 23°; C2-C3-C4-F5 71°; O1-C2-N6-C7 67°; N6-C7-C8-C9 -101°; C7-C8-C9-O10 80°; hydrogen bond O10-H···O1 1.93 Å, 9.49